## Deprotonation enthalpies of CC(=O)Nc1nc(C(C)C)cs1 (calculated, gas phase, 298.15 K, ±0.02 eV)

| ion formed | atom | deprotonation enthalpy (eV) |
| --- | --- | --- |
| CC(=O)[N-]c1nc(C(C)C)cs1 | N | 14.718 |
| [CH2-]C(=O)Nc1nc(C(C)C)cs1 | C | 15.613 |